Torsional energies of ClCc1cnco1 (calculated, gas phase, the rest relaxed at each angle, atoms numbered as in the SMILES, hydrogens last, from a machine-learned potential, ±0.004 eV):

Cl1-C2-C3-C4 angle (degrees)	energy (eV)
0	0.042
60	0.070
120	0.008
180	0.181
240	0.008
300	0.070